**Conformers, computed (isolated molecules, atoms numbered as in the SMILES, hydrogens last, ±0.4 kJ/mol)**

C1C[C@@H]2C[C@@H]3CCN[C@]23C1:

conformer: shape; ΔE (kJ/mol)
1: differs in other angles; 0.0
2: differs in other angles; 3.2

C1C[C@@H]2C[C@H]3CCN[C@@]23C1:

1: differs in other angles; 0.0
2: differs in other angles; 13.3

C1C[C@@H]2C[C@H]3CCN[C@]23C1:

1: differs in other angles; 0.0
2: differs in other angles; 5.2

C1C[C@@H]2C[C@@H]3CCO[C@@H]3C[C@@H]2CO1:

conformer: shape | ΔE (kJ/mol)
1: C4 on C3 axial; C10 on C11 equatorial; C2 on C3 equatorial; C6 on C5 equatorial; O8 on C9 axial; C12 on C11 axial | 0.0
2: differs in other angles | 14.3
3: differs in other angles | 23.7
4: differs in other angles | 23.9

C1C[C@@H]2C[C@@H]3CCO[C@@H]3C[C@H]2CO1:

1: C4 on C3 equatorial; C10 on C11 equatorial; C2 on C3 equatorial; C6 on C5 equatorial; O8 on C9 axial; C12 on C11 equatorial | 0.0
2: differs in other angles | 27.3
3: differs in other angles | 27.7

C1C[C@@H]2C[C@@H]3CCO[C@@H]3O[C@H]2CCO1:

1: C2 on C3 equatorial; C6 on C5 equatorial; O8 on C9 axial; C12 on C11 equatorial | 0.0
2: C2 on C3 equatorial; C6 on C5 equatorial; O8 on C9 axial; C12 on C11 equatorial | 4.3
3: differs in other angles | 13.9